## Isomers, calculated (gas phase, 298.15 K, machine-learned potential, ±1.2 kJ/mol)

### C10H13F3N4O2

isomer: relative enthalpy (kJ/mol)
- CCO[C@H]1Cc2nnn(C(N)=O)c2C[C@H]1C(F)(F)F: 0.0
- CCO[C@H]1Cc2nnn(C(N)=O)c2C[C@@H]1C(F)(F)F: 1.7

### C9H18N2S

- C1CNCC[C@H]2NCSC[C@@H]2C1: 0.0
- C1CNCC[C@H]2NCSC[C@H]2C1: 4.4

### C3H6N3OPS

- CP(C)Oc1nnns1: 0.0
- CP(C)Sc1nnno1: 69.1